Distorted molecules, calculated positions (Å) and forces (eV/Å, ±0.009). Atoms in the order of the SMILES, hydrogens last

## C=CCO[SiH2]CF

Energy above the relaxed shape: 0.906 eV

atom x y z Fx Fy Fz
C1 -0.382 1.574 -2.507 -3.930 -5.967 3.214
C2 -1.206 0.480 -1.971 3.018 2.672 -0.300
C3 -0.734 -0.306 -0.730 0.392 1.673 -0.518
O4 0.506 0.228 -0.181 -1.797 0.472 -2.307
Si5 1.352 -0.530 0.908 0.743 -0.125 2.360
C6 0.430 -0.490 2.594 0.629 1.052 -0.006
F7 -0.780 -1.161 2.467 -0.158 -0.598 0.066
H8 -0.819 1.997 -3.328 -0.261 1.566 -1.947
H9 0.545 1.711 -2.028 0.811 0.601 0.107
H10 -2.193 0.129 -2.351 0.955 0.681 0.037
H11 -0.612 -1.335 -1.005 0.168 -0.674 -0.011
H12 -1.459 -0.220 0.064 -0.504 -0.150 0.134
H13 1.507 -1.940 0.643 0.185 -0.631 -0.332
H14 2.640 0.200 1.017 -0.161 -0.208 0.049
H15 1.025 -0.856 3.443 -0.267 -0.479 -0.257
H16 0.153 0.522 2.911 0.177 0.115 -0.290

## NC(=O)[C@H]1CC(=O)N([N+](=O)[O-])C1

Energy above the relaxed shape: 0.265 eV

atom x y z Fx Fy Fz
N1 0.587 2.146 2.138 0.612 0.403 0.512
C2 0.944 1.446 1.051 1.165 0.141 -1.641
O3 2.070 1.495 0.529 -1.509 -0.133 1.056
C4 -0.161 0.627 0.410 1.761 -0.928 -1.146
C5 -0.309 0.859 -1.093 -0.265 0.607 -0.516
C6 -0.766 -0.459 -1.733 0.646 2.012 2.264
O7 -1.163 -0.622 -2.821 -0.697 -0.566 -2.176
N8 -0.604 -1.350 -0.694 0.391 -2.695 1.028
N9 -0.537 -2.769 -0.947 0.221 0.162 -0.451
O10 0.182 -3.429 -0.213 -0.205 0.564 0.172
O11 -1.168 -3.178 -1.890 -0.190 0.153 0.145
C12 0.193 -0.876 0.447 -0.434 0.713 -0.773
H13 -0.342 2.117 2.511 0.036 -0.002 0.030
H14 1.303 2.712 2.583 -0.445 -0.240 -0.139
H15 -1.087 0.765 0.857 -1.702 0.335 1.062
H16 -0.990 1.675 -1.360 0.110 -0.259 0.075
H17 0.647 1.076 -1.553 0.368 0.139 0.043
H18 1.249 -1.017 0.265 0.259 -0.104 0.014
H19 -0.116 -1.369 1.344 -0.124 -0.299 0.439

## O=C(Cc1cccs1)[C@H](O)[C@@H]1CO1

Energy above the relaxed shape: 2.258 eV

atom x y z Fx Fy Fz
O1 2.366 1.627 -0.250 7.295 4.165 -5.229
C2 1.530 1.233 0.382 -3.841 -6.204 4.190
C3 1.702 -0.132 1.095 1.803 0.793 3.385
C4 0.981 -1.273 0.563 -0.804 0.367 -1.594
C5 -0.156 -1.885 1.062 2.025 1.593 2.401
C6 -0.621 -2.846 0.240 -0.420 -2.245 -4.869
C7 -0.002 -2.892 -1.062 1.143 3.752 5.428
S8 1.351 -1.702 -1.111 -2.120 -1.490 1.479
C9 0.225 1.816 0.349 -3.795 1.943 1.797
O10 -0.696 1.285 1.273 -1.516 -2.266 0.407
C11 -0.377 1.717 -0.978 -1.261 0.831 -3.294
C12 -1.829 1.918 -1.332 -0.492 -0.043 5.297
O13 -1.225 0.618 -1.279 -0.116 -0.113 -0.187
H14 2.817 -0.400 1.181 -1.447 0.803 -0.430
H15 1.375 0.042 2.171 0.257 -0.347 -1.134
H16 -0.469 -1.722 2.124 0.185 -0.083 -1.207
H17 -1.430 -3.521 0.434 -0.256 -0.125 0.232
H18 -0.120 -3.502 -1.834 -0.736 -2.516 -2.966
H19 0.313 2.919 0.592 0.043 -1.073 -0.201
H20 -1.190 0.418 0.939 1.977 2.797 0.402
H21 0.297 1.976 -1.783 0.231 -0.174 -0.127
H22 -2.247 2.298 -2.218 0.136 0.170 -1.278
H23 -2.536 2.126 -0.360 1.706 -0.536 -2.502

## O=C[C@H]1CC[C@@H]([C@H]2CO2)C1=O

Energy above the relaxed shape: 0.336 eV

atom x y z Fx Fy Fz
O1 2.642 1.517 0.549 -0.009 0.005 -0.002
C2 1.973 1.600 -0.449 0.013 -0.041 -0.002
C3 1.401 0.398 -1.182 0.023 0.031 0.004
C4 1.599 -0.916 -0.442 -0.015 0.005 0.035
C5 0.371 -1.013 0.477 0.009 0.023 -0.045
C6 -0.780 -0.469 -0.369 0.148 0.229 -0.219
C7 -1.952 0.124 0.363 0.755 0.136 -1.702
C8 -2.197 -0.276 1.691 -5.415 0.540 2.114
O9 -1.630 0.972 1.464 0.991 0.743 -0.104
C10 -0.115 0.579 -1.260 0.048 -0.071 0.000
O11 -0.682 1.431 -1.895 -0.030 0.027 -0.017
H12 1.725 2.574 -0.898 -0.011 0.020 -0.008
H13 1.803 0.433 -2.197 0.002 0.003 0.001
H14 2.531 -0.927 0.117 -0.006 -0.003 -0.009
H15 1.605 -1.743 -1.151 0.004 -0.007 -0.009
H16 0.195 -2.027 0.827 0.001 -0.017 0.005
H17 0.514 -0.366 1.344 0.011 -0.004 0.006
H18 -1.151 -1.247 -1.045 -0.024 -0.007 0.020
H19 -2.732 0.521 -0.276 -0.094 -0.142 0.117
H20 -1.696 -1.006 2.236 1.275 -1.035 0.552
H21 -3.322 -0.167 2.065 2.323 -0.436 -0.737

## C#CC/C=C\CCN

Energy above the relaxed shape: 0.605 eV

atom x y z Fx Fy Fz
C1 2.107 -2.007 -1.253 0.082 3.026 1.317
C2 2.055 -0.874 -0.753 0.155 -3.646 -1.292
C3 1.888 0.403 -0.124 -0.070 1.924 0.848
C4 1.123 0.368 1.208 -2.425 0.211 -0.542
C5 -0.226 0.721 1.399 3.398 -1.004 -0.202
C6 -1.186 1.188 0.345 1.419 0.716 -0.173
C7 -2.090 0.095 -0.088 -2.714 0.199 -2.601
N8 -1.556 -1.056 -0.809 2.002 -0.009 1.485
H9 2.305 -2.949 -1.685 -0.086 -0.261 -0.135
H10 1.362 1.067 -0.821 0.191 -0.033 0.083
H11 2.883 0.879 0.096 -0.790 -0.497 -0.387
H12 1.747 -0.068 1.980 -0.467 0.140 0.416
H13 -0.624 0.554 2.406 0.078 0.168 -0.363
H14 -1.733 2.033 0.747 -0.392 0.047 0.061
H15 -0.690 1.576 -0.568 0.102 -0.189 0.568
H16 -2.889 0.521 -0.787 1.009 -0.201 0.780
H17 -2.689 -0.281 0.693 -0.443 -0.473 1.360
H18 -1.122 -0.707 -1.673 0.091 -0.419 0.571
H19 -0.777 -1.401 -0.156 -1.140 0.300 -1.792

## CN(C)[C@H]1NC(=O)[C@@H]1C1CCC1

Energy above the relaxed shape: 2.419 eV

atom x y z Fx Fy Fz
C1 2.647 1.388 -1.550 -0.296 -0.474 -0.092
N2 1.811 1.299 -0.364 1.798 0.863 2.391
C3 2.637 1.266 0.832 1.196 1.146 0.356
C4 1.019 0.199 -0.175 -4.267 1.353 -11.494
N5 1.356 -1.158 -0.186 0.931 -1.818 2.189
C6 0.408 -1.413 0.770 -0.492 -1.281 0.812
O7 0.122 -2.412 1.381 -0.153 -0.094 -0.197
C8 -0.153 0.014 0.671 0.285 -0.037 3.040
C9 -1.609 0.110 0.280 0.192 0.210 -0.666
C10 -2.173 -0.837 -0.809 0.031 0.049 -0.045
C11 -3.472 -0.930 0.021 0.026 0.023 0.014
C12 -2.668 -0.460 1.253 0.108 -0.025 0.063
H13 3.316 0.521 -1.658 -0.027 0.050 -0.001
H14 2.019 1.458 -2.436 -0.091 -0.076 0.045
H15 3.263 2.282 -1.492 -0.051 0.017 0.150
H16 3.214 2.187 0.880 0.153 0.004 0.203
H17 3.332 0.418 0.839 0.034 0.010 -0.001
H18 2.020 1.209 1.725 -0.036 0.022 0.017
H19 0.396 0.290 -1.445 0.969 -0.063 2.494
H20 1.906 -1.812 -0.720 0.180 0.398 -0.004
H21 0.049 0.617 1.555 -0.534 -0.251 0.671
H22 -1.847 1.145 0.027 0.006 -0.016 -0.013
H23 -2.242 -0.459 -1.827 0.028 -0.010 0.043
H24 -1.644 -1.791 -0.811 -0.009 0.015 -0.002
H25 -4.195 -0.178 -0.292 -0.002 0.005 0.001
H26 -3.966 -1.897 0.079 0.008 -0.005 0.012
H27 -3.143 0.232 1.945 0.022 0.009 0.001
H28 -2.258 -1.306 1.801 -0.009 -0.022 0.011

## CC[C@H](CO)c1cccs1

Energy above the relaxed shape: 4.389 eV

atom x y z Fx Fy Fz
C1 0.411 1.987 1.672 -4.125 -4.126 4.543
C2 0.212 0.372 1.931 2.945 1.034 -4.611
C3 -0.569 -0.253 0.752 -1.489 4.122 -2.099
C4 -0.853 -1.632 0.915 0.162 -5.808 5.977
O5 -1.682 -2.336 0.042 1.519 1.272 -2.602
C6 0.058 -0.046 -0.609 -0.318 0.890 -3.163
C7 -0.608 0.424 -1.851 5.662 -2.769 4.252
C8 0.523 0.292 -2.853 -17.897 7.312 -5.252
C9 1.597 -0.121 -2.613 13.924 -4.224 0.489
S10 1.770 -0.523 -1.014 -0.964 -0.473 3.283
H11 -0.610 2.401 1.740 0.727 0.222 0.002
H12 0.841 2.190 0.829 1.989 0.646 -5.384
H13 1.076 2.374 2.366 0.762 0.804 1.909
H14 1.214 -0.189 1.821 -1.086 1.101 0.630
H15 -0.236 0.046 2.788 -1.115 -0.136 2.555
H16 -1.595 0.281 0.555 1.495 -0.661 0.824
H17 -1.449 -1.821 1.985 1.607 0.725 -2.351
H18 0.197 -2.249 1.120 -2.249 1.404 -0.696
H19 -1.229 -2.127 -0.834 -1.281 -0.738 1.090
H20 -1.638 0.726 -1.777 -0.006 0.213 -0.849
H21 0.074 0.736 -3.778 1.474 -0.708 0.051
H22 2.512 -0.148 -3.320 -1.734 -0.102 1.400

## CC(=O)C[C@H](O)/C=C\CO

Energy above the relaxed shape: 1.955 eV

atom x y z Fx Fy Fz
C1 -0.678 1.710 -2.491 -1.038 0.456 -0.737
C2 -0.275 0.603 -1.699 1.794 -3.664 5.291
O3 0.885 0.167 -1.445 -2.570 1.827 -2.106
C4 -1.403 -0.030 -0.776 2.105 -0.238 -1.024
C5 -0.844 -0.852 0.407 1.869 0.235 -0.991
O6 -1.944 -1.504 0.871 -2.274 -1.898 2.658
C7 -0.265 0.012 1.504 -1.188 0.321 -0.201
C8 0.959 0.161 1.969 1.822 -3.036 -3.280
C9 2.256 -0.549 1.444 -0.638 0.379 -1.425
O10 2.027 -1.491 0.285 5.241 -5.054 12.003
H11 0.079 1.956 -3.156 1.340 0.931 -1.208
H12 -0.968 2.519 -1.835 0.116 0.295 0.127
H13 -1.563 1.432 -3.042 -0.381 -0.013 -0.237
H14 -2.075 0.717 -0.414 -0.465 0.614 0.208
H15 -1.963 -0.701 -1.413 -0.344 -0.272 -0.093
H16 -0.142 -1.646 0.094 -0.006 0.980 -0.210
H17 -1.722 -1.989 1.713 -0.296 0.815 -1.466
H18 -1.043 0.585 2.011 0.007 0.018 -0.122
H19 1.171 0.822 2.698 0.428 2.100 2.540
H20 2.697 -1.097 2.304 -0.278 -0.085 -0.901
H21 3.020 0.264 1.160 -1.100 -1.167 0.214
H22 1.734 -1.075 -0.361 -4.144 6.456 -9.041